Computed forces (eV/Å, ±0.009) and positions (Å), distorted molecules. Atoms in the order of the SMILES, hydrogens last

## COc1ccc(/C=C/C=N/OC(C)=O)cc1

Energy above the relaxed shape: 0.896 eV

atom Fx Fy Fz x y z
C1 -0.280 -1.771 0.507 -3.123 -4.691 2.214
O2 -0.121 0.213 0.442 -2.808 -3.381 2.582
C3 0.817 1.694 -0.556 -2.040 -2.720 1.717
C4 -4.084 -5.108 4.549 -1.715 -1.325 2.035
C5 3.843 4.181 -3.676 -0.994 -0.602 1.283
C6 -2.615 -1.849 2.141 -0.418 -1.086 0.046
C7 2.189 2.263 -2.666 0.349 -0.291 -0.783
C8 0.434 -1.694 -2.365 0.755 1.017 -0.594
C9 -0.384 -0.372 1.265 1.568 1.702 -1.620
N10 -0.130 -0.545 -0.567 1.964 2.903 -1.376
O11 -0.070 0.443 0.424 2.749 3.309 -2.491
C12 0.406 0.555 0.045 3.182 4.602 -2.364
C13 2.684 -0.314 -1.518 2.766 5.387 -1.103
O14 -0.434 -0.154 0.517 3.877 5.032 -3.250
C15 0.069 1.017 1.600 -0.789 -2.392 -0.309
C16 0.338 0.013 -1.233 -1.562 -3.236 0.539
H17 0.350 0.427 -0.640 -3.733 -5.117 3.040
H18 0.089 0.222 0.277 -3.685 -4.754 1.271
H19 -0.441 0.609 0.065 -2.222 -5.342 2.114
H20 0.208 0.214 -0.832 -2.100 -1.033 3.031
H21 -0.045 -0.836 -0.145 -0.802 0.454 1.563
H22 -0.267 0.423 1.115 0.667 -0.752 -1.762
H23 -0.331 0.764 1.306 0.482 1.587 0.233
H24 -0.190 -0.033 0.053 1.898 1.195 -2.524
H25 -2.135 0.206 0.279 1.736 5.441 -1.085
H26 -0.048 0.161 0.146 3.131 4.850 -0.235
H27 -0.287 -0.462 0.307 3.237 6.374 -1.234
H28 0.346 -0.792 -1.178 -0.416 -2.731 -1.226
H29 0.091 0.522 0.341 -1.785 -4.245 0.176

## CS(=O)(=O)[C@@H](N)CC=O

Energy above the relaxed shape: 1.097 eV

atom Fx Fy Fz x y z
C1 0.845 -1.649 -0.650 -1.355 1.821 -1.401
S2 -4.697 -5.363 -0.994 -0.482 1.471 0.115
O3 -1.015 0.492 1.052 -1.396 1.545 1.193
O4 5.505 3.441 0.039 0.710 2.116 0.179
C5 -0.027 2.833 -1.284 -0.035 -0.369 -0.028
N6 -0.512 -1.239 0.132 0.794 -0.447 -1.217
C7 -0.178 -0.523 1.839 0.536 -0.738 1.274
C8 -0.990 -5.290 -2.773 0.809 -2.189 1.349
O9 1.366 4.001 4.028 0.504 -3.044 0.391
H10 -1.284 0.538 1.115 -0.606 1.564 -2.232
H11 1.058 1.436 -0.059 -2.231 1.087 -1.422
H12 -0.315 -0.259 -0.246 -1.582 2.886 -1.339
H13 -1.252 -0.427 -0.208 -0.899 -0.942 -0.210
H14 0.689 0.330 0.144 1.683 -0.027 -1.057
H15 0.119 0.445 -0.180 0.938 -1.447 -1.379
H16 0.444 0.425 0.154 1.464 -0.230 1.478
H17 0.670 -0.139 -0.973 -0.157 -0.497 2.142
H18 -0.427 0.949 -1.136 1.237 -2.669 2.298